Bond strengths of COC(=O)c1ccc(F)s1, computed (isolated molecules, 298.15 K, ±2 kJ/mol)

bond: radicals formed | bond dissociation enthalpy (kJ/mol)
C-F: COC(=O)c1cc[c]s1 + [F] | 519.1
C-H: COC(=O)c1c[c]c(F)s1 + [H] | 494.3
C-H: COC(=O)c1[c]cc(F)s1 + [H] | 488.7
C-C: CO[C]=O + Fc1cc[c]s1 | 473.9
C-H: [CH2]OC(=O)c1ccc(F)s1 + [H] | 415.8
C-O: C[O] + O=[C]c1ccc(F)s1 | 414.4
C-O: [CH3] + [O]C(=O)c1ccc(F)s1 | 373.0